Calculated conformers of CC(=O)CC[C@H](Br)CF (isolated molecules, atoms numbered as in the SMILES, hydrogens last, from a machine-learned potential, ±0.1 kcal/mol)

{"conformer": "1", "shape": "C1-C2-C4-C5 177°; C2-C4-C5-C6 -67°; C4-C5-C6-Br7 -62°; C5-C6-C8-F9 -61°", "relative_energy_kcal_per_mol": 0.00}
{"conformer": "2", "shape": "C1-C2-C4-C5 174°; C2-C4-C5-C6 -68°; C4-C5-C6-Br7 -63°; C5-C6-C8-F9 -175°", "relative_energy_kcal_per_mol": 0.68}
{"conformer": "3", "shape": "C1-C2-C4-C5 162°; C2-C4-C5-C6 -83°; C4-C5-C6-Br7 179°; C5-C6-C8-F9 -72°", "relative_energy_kcal_per_mol": 0.68}
{"conformer": "4", "shape": "C1-C2-C4-C5 -162°; C2-C4-C5-C6 82°; C4-C5-C6-Br7 69°; C5-C6-C8-F9 67°", "relative_energy_kcal_per_mol": 0.88}
{"conformer": "5", "shape": "C1-C2-C4-C5 -178°; C2-C4-C5-C6 -175°; C4-C5-C6-Br7 66°; C5-C6-C8-F9 -56°", "relative_energy_kcal_per_mol": 1.08}